## Bond lengths and angles, calculated (isolated molecules, atoms numbered as in the SMILES, hydrogens last)

### NC[C@@H]1CCC(=O)[C@H](c2ccccc2)C1

bond     length (Å)
N1-C2    1.462
C2-C3    1.523
C3-C4    1.524
C4-C5    1.530
C5-C6    1.511
C6=O7    1.210
C6-C8    1.527
C8-C9    1.503
C9:C10   1.393
C10:C11  1.392
C11:C12  1.389
C12:C13  1.392
C13:C14  1.389
C8-C15   1.542
C15-C3   1.525
C14:C9   1.396
N1-H16   1.012
N1-H17   1.011
C2-H18   1.092
C2-H19   1.097
C3-H20   1.099
C4-H21   1.095
C4-H22   1.088
C5-H23   1.094
C5-H24   1.088
C8-H25   1.096
C10-H26  1.083
C11-H27  1.081
C12-H28  1.081
C13-H29  1.081
C14-H30  1.081
C15-H31  1.092
C15-H32  1.095

angle      value (degrees)
N1-C2-C3   110.9
C2-C3-C4   111.7
C2-C3-C15  110.5
C4-C3-C15  110.3
C3-C4-C5   111.4
C4-C5-C6   110.4
C5-C6-O7   122.4
C5-C6-C8   114.1
O7-C6-C8   123.5
C6-C8-C9   114.5
C6-C8-C15  108.9
C9-C8-C15  112.0
C8-C9-C10  120.1
C8-C9-C14  121.1

### CCN1c2ccccc2CC[C@@H]1C

bond     length (Å)
C1-C2    1.523
C2-N3    1.450
N3-C4    1.387
C4:C5    1.406
C5:C6    1.388
C6:C7    1.389
C7:C8    1.389
C8:C9    1.390
C9-C10   1.507
C10-C11  1.520
C11-C12  1.522
C12-C13  1.528
C12-N3   1.456
C9:C4    1.412
C1-H14   1.090
C1-H15   1.088
C1-H16   1.089
C2-H17   1.091
C2-H18   1.093
C5-H19   1.079
C6-H20   1.081
C7-H21   1.080
C8-H22   1.084
C10-H23  1.091
C10-H24  1.093
C11-H25  1.091
C11-H26  1.091
C12-H27  1.093
C13-H28  1.089
C13-H29  1.090
C13-H30  1.091

angle      value (degrees)
C1-C2-N3   112.8
C2-N3-C4   120.3
C2-N3-C12  116.5
C4-N3-C12  119.4
N3-C4-C5   121.1
N3-C4-C9   120.8
C5-C4-C9   118.1
C4-C5-C6   121.2
C5-C6-C7   120.7
C6-C7-C8   118.4
C7-C8-C9   122.2
C8-C9-C10  119.7
C8-C9-C4   119.4
C10-C9-C4  120.9

### O=C(CBr)NCBr

bond    length (Å)
O1=C2   1.214
C2-C3   1.516
C3-Br4  1.940
C2-N5   1.359
N5-C6   1.414
C6-Br7  1.969
C3-H8   1.084
C3-H9   1.084
N5-H10  1.006
C6-H11  1.082
C6-H12  1.082

angle      value (degrees)
O1-C2-C3   118.0
O1-C2-N5   123.6
C3-C2-N5   118.4
C2-C3-Br4  116.8
C2-N5-C6   120.4
N5-C6-Br7  112.5

### CC(=O)OC1CCN(S)CC1

bond     length (Å)
C1-C2    1.499
C2=O3    1.205
C2-O4    1.346
O4-C5    1.440
C5-C6    1.516
C6-C7    1.521
C7-N8    1.462
N8-S9    1.692
N8-C10   1.462
C10-C11  1.521
C11-C5   1.513
C1-H12   1.088
C1-H13   1.084
C1-H14   1.088
C5-H15   1.092
C6-H16   1.089
C6-H17   1.091
C7-H18   1.102
C7-H19   1.087
S9-H20   1.355
C10-H21  1.102
C10-H22  1.087
C11-H23  1.091
C11-H24  1.090

angle       value (degrees)
C1-C2-O3    125.4
C1-C2-O4    110.8
O3-C2-O4    123.8
C2-O4-C5    116.2
O4-C5-C6    110.7
O4-C5-C11   106.9
C6-C5-C11   110.8
C5-C6-C7    110.1
C6-C7-N8    110.3
C7-N8-S9    113.5
C7-N8-C10   111.7
S9-N8-C10   113.4
N8-C10-C11  110.3
C10-C11-C5  110.1